Calculated reaction enthalpies from bond strengths (gas phase, 298.15 K, bond dissociation enthalpies in kcal/mol, machine-learned potential, ±0.5 kcal/mol)

CCC=CCCO + C -> CC + CC=CCCO
Broken: C-C in CCC=CCCO 75.4, C-H in C 104.7
Formed: C-C in CC 90.0, C-H in CC=CCCO 87.7
ΔH = 180.1 - 177.7 = 2.4 kcal/mol

CC(C)c1nc(O)co1 + CCl -> C + CC(C)(Cl)c1nc(O)co1
Broken: H-C in CC(C)c1nc(O)co1 82.6, C-Cl in CCl 83.6
Formed: H-C in C 104.7, C-Cl in CC(C)(Cl)c1nc(O)co1 67.3
ΔH = 166.2 - 172.0 = -5.8 kcal/mol